Electron affinities of radicals, calculated (gas phase, 298.15 K, ±0.019 eV)

radical	anion	electron affinity (eV)
[CH2]S(=O)C=[N+](C)[O-]	[CH2-]S(=O)C=[N+](C)[O-]	2.223